## Conformers (computed, isolated molecules, atoms numbered as in the SMILES, hydrogens last, machine-learned potential, ±0.4 kJ/mol)

### O=C(O)C[C@H]1CC[C@H](C(F)(F)F)C1=O

{"conformer": "1", "shape": "O1-C2-O3-H15 -1°; O1-C2-C4-C5 -7°; C2-C4-C5-C6 -63°; C7-C8-C9-F10 54°", "energy_above_the_lowest_kj_per_mol": 0.0}
{"conformer": "2", "shape": "O1-C2-O3-H15 1°; O1-C2-C4-C5 9°; C2-C4-C5-C6 72°; C7-C8-C9-F10 -65°", "energy_above_the_lowest_kj_per_mol": 4.4}
{"conformer": "3", "shape": "O1-C2-O3-H15 -1°; O1-C2-C4-C5 -7°; C2-C4-C5-C6 -61°; C7-C8-C9-F10 -57°", "energy_above_the_lowest_kj_per_mol": 5.7}
{"conformer": "4", "shape": "O1-C2-O3-H15 1°; O1-C2-C4-C5 -31°; C2-C4-C5-C6 170°; C7-C8-C9-F10 175°", "energy_above_the_lowest_kj_per_mol": 9.0}

### OCc1ccc2c[nH]nc2c1

{"conformer": "1", "shape": "H12-O1-C2-C3 -53°; O1-C2-C3-C4 -59°", "energy_above_the_lowest_kj_per_mol": 0.0}
{"conformer": "2", "shape": "H12-O1-C2-C3 178°; O1-C2-C3-C4 -179°", "energy_above_the_lowest_kj_per_mol": 5.6}
{"conformer": "3", "shape": "H12-O1-C2-C3 -172°; O1-C2-C3-C4 54°", "energy_above_the_lowest_kj_per_mol": 6.0}

19
OCc1ccc2c[nH]nc2c1 conformer 1, 0.0 kJ/mol
O 0.5035 -1.7962 2.9909
C -0.6280 -1.5746 2.1582
C -0.3284 -0.6421 1.0192
C 0.1425 0.6761 1.3259
C 0.4415 1.5829 0.3496
C 0.2760 1.1843 -1.0017
C 0.4611 1.7837 -2.2422
N 0.1186 0.8472 -3.1492
N -0.2805 -0.3255 -2.6368
C -0.1880 -0.1266 -1.3106
C -0.4890 -1.0490 -0.2779
H 1.2262 -2.0794 2.4268
H -1.0193 -2.5179 1.7686
H -1.3831 -1.1436 2.8144
H 0.2638 0.9399 2.3677
H 0.7930 2.5739 0.5995
H 0.7961 2.7618 -2.5362
H 0.1350 0.9482 -4.1479
H -0.8409 -2.0431 -0.5184

19
OCc1ccc2c[nH]nc2c1 conformer 2, 5.6 kJ/mol
O 1.7337 1.5553 -2.4197
C 2.1925 0.9286 -1.2369
C 1.0290 0.3676 -0.4709
C 1.3208 -0.2870 0.7689
C 0.3424 -0.8305 1.5517
C -0.9977 -0.7290 1.1004
C -2.2399 -1.1269 1.5813
N -3.1311 -0.7126 0.6593
N -2.6057 -0.0739 -0.3964
C -1.2873 -0.0786 -0.1338
C -0.2535 0.4767 -0.9296
H 2.4903 1.9303 -2.8713
H 2.8888 0.1171 -1.4742
H 2.7242 1.6441 -0.6007
H 2.3542 -0.3476 1.0881
H 0.5839 -1.3186 2.4852
H -2.5446 -1.6491 2.4701
H -4.1266 -0.8366 0.6915
H -0.4732 0.9708 -1.8630

19
OCc1ccc2c[nH]nc2c1 conformer 3, 6.0 kJ/mol
O -0.8097 2.3845 2.3257
C -0.8047 0.9613 2.3639
C -0.3083 0.4467 1.0463
C 0.9526 0.9238 0.5622
C 1.4924 0.4749 -0.6092
C 0.7670 -0.4939 -1.3488
C 0.9630 -1.1845 -2.5395
N -0.1218 -1.9721 -2.6817
N -1.0293 -1.8768 -1.6995
C -0.4886 -0.9666 -0.8711
C -1.0302 -0.4787 0.3441
H -1.0113 2.7052 3.2061
H -0.1438 0.6114 3.1637
H -1.8071 0.5705 2.5543
H 1.4704 1.6697 1.1483
H 2.4442 0.8467 -0.9616
H 1.7573 -1.1784 -3.2637
H -0.3041 -2.6080 -3.4365
H -1.9881 -0.8357 0.6969

### C=C(CO/C=C/CC(=O)O)NC(C)=O

{"conformer": "1", "shape": "C1-C2-C3-O4 -135°; C2-C3-O4-C5 -178°; C3-O4-C5-C6 -2°; C5-C6-C7-C8 -125°; C6-C7-C8-O9 -10°", "energy_above_the_lowest_kj_per_mol": 0.0}
{"conformer": "2", "shape": "C1-C2-C3-O4 -135°; C2-C3-O4-C5 -177°; C3-O4-C5-C6 -2°; C5-C6-C7-C8 -125°; C6-C7-C8-O9 -11°", "energy_above_the_lowest_kj_per_mol": 0.2}
{"conformer": "3", "shape": "C1-C2-C3-O4 146°; C2-C3-O4-C5 -70°; C3-O4-C5-C6 0°; C5-C6-C7-C8 -110°; C6-C7-C8-O9 107°", "energy_above_the_lowest_kj_per_mol": 0.2}
{"conformer": "4", "shape": "C1-C2-C3-O4 -136°; C2-C3-O4-C5 -179°; C3-O4-C5-C6 0°; C5-C6-C7-C8 126°; C6-C7-C8-O9 8°", "energy_above_the_lowest_kj_per_mol": 0.6}
{"conformer": "5", "shape": "C1-C2-C3-O4 144°; C2-C3-O4-C5 -75°; C3-O4-C5-C6 4°; C5-C6-C7-C8 114°; C6-C7-C8-O9 -121°", "energy_above_the_lowest_kj_per_mol": 1.6}

### C=C(CO/C=C\CC(=O)O)NC(C)=O

{"conformer": "1", "shape": "C1-C2-C3-O4 -132°; C2-C3-O4-C5 -148°; C3-O4-C5-C6 168°; C5-C6-C7-C8 -74°; C6-C7-C8-O9 23°; hydrogen bond N11-H···O9 2.17 Å", "energy_above_the_lowest_kj_per_mol": 0.0}
{"conformer": "2", "shape": "C1-C2-C3-O4 126°; C2-C3-O4-C5 -77°; C3-O4-C5-C6 160°; C5-C6-C7-C8 -57°; C6-C7-C8-O9 140°", "energy_above_the_lowest_kj_per_mol": 10.3}
{"conformer": "3", "shape": "C1-C2-C3-O4 -123°; C2-C3-O4-C5 -137°; C3-O4-C5-C6 179°; C5-C6-C7-C8 -78°; C6-C7-C8-O9 -117°", "energy_above_the_lowest_kj_per_mol": 11.4}
{"conformer": "4", "shape": "C1-C2-C3-O4 -136°; C2-C3-O4-C5 -169°; C3-O4-C5-C6 -160°; C5-C6-C7-C8 146°; C6-C7-C8-O9 9°", "energy_above_the_lowest_kj_per_mol": 12.5}
{"conformer": "5", "shape": "C1-C2-C3-O4 135°; C2-C3-O4-C5 172°; C3-O4-C5-C6 178°; C5-C6-C7-C8 130°; C6-C7-C8-O9 9°", "energy_above_the_lowest_kj_per_mol": 13.3}

### N#CCOCOCc1ccc([N+](=O)[O-])cc1

{"conformer": "1", "shape": "C2-C3-O4-C5 88°; C3-O4-C5-O6 -62°; O4-C5-O6-C7 -70°; C5-O6-C7-C8 -172°; O6-C7-C8-C9 -89°", "energy_above_the_lowest_kj_per_mol": 0.0}
{"conformer": "2", "shape": "C2-C3-O4-C5 87°; C3-O4-C5-O6 -61°; O4-C5-O6-C7 -69°; C5-O6-C7-C8 -71°; O6-C7-C8-C9 -50°", "energy_above_the_lowest_kj_per_mol": 1.9}
{"conformer": "3", "shape": "C2-C3-O4-C5 68°; C3-O4-C5-O6 65°; O4-C5-O6-C7 68°; C5-O6-C7-C8 69°; O6-C7-C8-C9 -128°", "energy_above_the_lowest_kj_per_mol": 2.1}
{"conformer": "4", "shape": "C2-C3-O4-C5 -66°; C3-O4-C5-O6 -65°; O4-C5-O6-C7 -64°; C5-O6-C7-C8 94°; O6-C7-C8-C9 -112°", "energy_above_the_lowest_kj_per_mol": 2.5}
{"conformer": "5", "shape": "C2-C3-O4-C5 67°; C3-O4-C5-O6 64°; O4-C5-O6-C7 67°; C5-O6-C7-C8 173°; O6-C7-C8-C9 -20°", "energy_above_the_lowest_kj_per_mol": 2.8}

### C#CN(C)[C@H]1[C@H](Br)[C@H](OC)C[C@@H]1OCC

{"conformer": "1", "shape": "C2-N3-C5-C6 -60°; C6-C8-O9-C10 68°; C11-C12-O13-C14 171°; C12-O13-C14-C15 -175°", "energy_above_the_lowest_kj_per_mol": 0.0}
{"conformer": "2", "shape": "C2-N3-C5-C6 -55°; C6-C8-O9-C10 170°; C11-C12-O13-C14 180°; C12-O13-C14-C15 -64°", "energy_above_the_lowest_kj_per_mol": 4.2}
{"conformer": "3", "shape": "C2-N3-C5-C6 52°; C6-C8-O9-C10 65°; C11-C12-O13-C14 67°; C12-O13-C14-C15 175°", "energy_above_the_lowest_kj_per_mol": 6.3}
{"conformer": "4", "shape": "C2-N3-C5-C6 -60°; C6-C8-O9-C10 170°; C11-C12-O13-C14 73°; C12-O13-C14-C15 176°", "energy_above_the_lowest_kj_per_mol": 7.4}
{"conformer": "5", "shape": "C2-N3-C5-C6 -57°; C6-C8-O9-C10 167°; C11-C12-O13-C14 97°; C12-O13-C14-C15 -68°", "energy_above_the_lowest_kj_per_mol": 8.0}